Molecules relaxed and distorted: computed positions (Å); atoms in the order of the SMILES, hydrogens last

CS(=O)(=O)CCCCC(=O)OO

100.5 kcal/mol higher:
atom x y z
C1 0.287 -3.334 1.185
S2 1.099 -1.684 0.953
O3 1.812 -1.609 -0.161
O4 1.607 -1.480 2.306
C5 -0.467 -0.795 0.987
C6 -0.131 0.666 1.039
C7 0.892 1.392 0.232
C8 0.485 1.140 -1.306
C9 -0.774 1.591 -1.838
O10 -1.852 0.954 -1.498
O11 -0.828 2.841 -2.197
O12 -2.207 3.286 -2.610
H13 -0.246 -3.568 0.123
H14 1.254 -4.142 1.219
H15 -0.273 -3.392 1.914
H16 -0.947 -0.954 -0.098
H17 -1.171 -1.095 1.739
H18 -1.083 1.296 1.065
H19 0.149 0.840 2.112
H20 0.879 2.532 0.358
H21 1.763 1.041 0.449
H22 0.648 0.148 -1.650
H23 1.188 1.789 -1.972
H24 -2.601 2.478 -2.244

Relaxed:
atom x y z
C1 0.391 -3.370 1.090
S2 1.016 -1.719 1.041
O3 1.789 -1.584 -0.164
O4 1.627 -1.431 2.307
C5 -0.449 -0.725 0.892
C6 -0.160 0.756 1.122
C7 0.844 1.399 0.167
C8 0.569 1.177 -1.327
C9 -0.811 1.604 -1.709
O10 -1.841 1.001 -1.505
O11 -0.804 2.809 -2.306
O12 -2.144 3.226 -2.618
H13 -0.157 -3.572 0.174
H14 1.266 -4.012 1.156
H15 -0.236 -3.493 1.969
H16 -0.872 -0.912 -0.094
H17 -1.143 -1.090 1.650
H18 -1.120 1.268 1.053
H19 0.201 0.886 2.141
H20 0.867 2.471 0.371
H21 1.843 1.013 0.366
H22 0.672 0.120 -1.568
H23 1.294 1.734 -1.916
H24 -2.644 2.448 -2.293

C=C[C@@H](N/C=C/CC#N)c1ccccc1

53.1 kcal/mol higher:
atom x y z
C1 -0.264 1.853 1.860
C2 -0.158 1.735 0.546
C3 -0.044 0.399 -0.119
N4 0.059 -0.734 0.830
C5 1.414 -0.996 1.350
C6 2.380 -0.187 1.313
C7 3.769 -0.557 1.995
C8 4.814 -0.647 0.898
N9 5.639 -0.697 0.127
C10 -1.356 0.103 -1.092
C11 -1.070 -0.375 -2.314
C12 -2.168 -0.657 -3.061
C13 -3.562 -0.560 -2.630
C14 -3.668 -0.186 -1.251
C15 -2.561 0.213 -0.505
H16 -0.284 1.086 2.609
H17 -0.430 2.902 2.279
H18 -0.238 2.611 -0.099
H19 0.801 0.404 -0.779
H20 -0.476 -1.482 0.610
H21 1.427 -1.959 1.839
H22 2.369 0.758 0.820
H23 3.658 -1.593 2.486
H24 4.078 0.147 2.720
H25 -0.131 -0.341 -2.709
H26 -2.030 -0.921 -4.100
H27 -4.305 -0.766 -3.223
H28 -4.653 -0.080 -0.805
H29 -2.805 0.559 0.643

Relaxed:
atom x y z
C1 -0.319 1.906 1.876
C2 -0.229 1.725 0.561
C3 -0.085 0.387 -0.119
N4 0.095 -0.706 0.825
C5 1.352 -0.990 1.323
C6 2.419 -0.181 1.307
C7 3.725 -0.592 1.924
C8 4.804 -0.672 0.932
N9 5.646 -0.723 0.141
C10 -1.283 0.090 -0.993
C11 -1.108 -0.326 -2.311
C12 -2.208 -0.635 -3.106
C13 -3.492 -0.538 -2.582
C14 -3.674 -0.126 -1.266
C15 -2.575 0.190 -0.476
H16 -0.275 1.065 2.554
H17 -0.432 2.895 2.293
H18 -0.268 2.574 -0.112
H19 0.797 0.440 -0.773
H20 -0.456 -1.519 0.608
H21 1.422 -1.963 1.795
H22 2.370 0.803 0.863
H23 3.633 -1.568 2.401
H24 4.042 0.114 2.693
H25 -0.108 -0.406 -2.715
H26 -2.061 -0.950 -4.129
H27 -4.347 -0.775 -3.199
H28 -4.671 -0.045 -0.857
H29 -2.713 0.527 0.543